Computed bonds broken and formed (isolated molecules, 298.15 K, bond dissociation enthalpies in kJ/mol, from a machine-learned potential, ±2 kJ/mol)

OCc1ccc(O)cc1 + F (hydrogen fluoride) → OCF + Oc1ccccc1 (phenol): ΔH 25.3 kJ/mol
  broken: C-C in OCc1ccc(O)cc1 418.5, F-H in F (hydrogen fluoride) 570.3
  formed: C-F in OCF 487.8, C-H in Oc1ccccc1 (phenol) 475.7

Oc1ccc(Br)cc1 + Cl (hydrogen chloride) → Oc1ccc(Br)cc1Cl + [H][H] (hydrogen): ΔH 58.9 kJ/mol
  broken: C-H in Oc1ccc(Br)cc1 481.1, Cl-H in Cl (hydrogen chloride) 431.1
  formed: C-Cl in Oc1ccc(Br)cc1Cl 417.9, H-H in [H][H] (hydrogen) 435.4

Oc1ccc(F)cc1 + S (hydrogen sulfide) → Fc1ccc(S)cc1 + O (water): ΔH -17.8 kJ/mol
  broken: C-O in Oc1ccc(F)cc1 464.7, S-H in S (hydrogen sulfide) 380.5
  formed: C-S in Fc1ccc(S)cc1 366.6, O-H in O (water) 496.4